Computed bonds broken and formed (gas phase, 298.15 K, bond dissociation enthalpies in kcal/mol, machine-learned potential, ±0.5 kcal/mol)

CC(=N)C1CO1 + Cl → CCl + N=CC1CO1
Broken: C-C in CC(=N)C1CO1 91.5, Cl-H in Cl 103.0
Formed: C-Cl in CCl 83.6, C-H in N=CC1CO1 97.7
ΔH = 194.5 - 181.3 = 13.2 kcal/mol

CN(C)C(=O)CC=O + OO → O + CN(C)C(=O)C(O)C=O
Broken: H-C in CN(C)C(=O)CC=O 91.3, O-O in OO 50.1
Formed: H-O in O 118.6, C-O in CN(C)C(=O)C(O)C=O 88.7
ΔH = 141.4 - 207.3 = -65.9 kcal/mol

C=CCCC(C=C)COC + O → COO + C=CCCC(C)C=C
Broken: O-C in C=CCCC(C=C)COC 85.8, O-H in O 118.6
Formed: O-O in COO 44.1, C-H in C=CCCC(C)C=C 102.4
ΔH = 204.4 - 146.5 = 57.9 kcal/mol